# Calculated geometry (isolated molecules, Å, at the energy minimum)

## C=C/C=C(\Cc1ccccc1)C(=O)CF, C13H13FO

Rotational constants (GHz): 0.762, 0.421, 0.332

28
C=C/C=C(\Cc1ccccc1)C(=O)CF C13H13FO
C 0.1183 -1.4211 3.8038
C 1.8159 0.7090 -0.3205
H 1.3135 1.7874 -3.9879
C -3.2780 0.2468 0.3081
C -0.8973 -0.8522 0.2888
H 0.9397 -1.7715 4.4107
C -2.1110 -0.3982 -0.4276
H -3.8780 0.7701 -0.4311
H 0.1301 -0.1969 -3.1064
C 0.2007 -1.3946 2.4663
C 1.4587 1.4872 -2.9595
H -0.7754 -1.0878 4.3142
C 0.9734 -0.0363 -1.1460
F -2.8781 1.1515 1.2744
H 3.1321 2.3932 -0.1593
H 0.9493 -1.8773 -0.0545
H 1.1106 -1.7298 1.9872
H 2.8167 3.0899 -2.5148
H 1.9503 0.4145 0.7132
C 0.2507 -1.2476 -0.6013
H -3.8788 -0.5262 0.7906
C 2.4789 1.8279 -0.8093
C 2.3021 2.2196 -2.1328
O -2.2406 -0.5769 -1.6249
H -1.7681 -0.5929 2.1801
C 0.7974 0.3658 -2.4678
C -0.8909 -0.9213 1.6379
H -0.1423 -1.8319 -1.4318

## CC(=O)OC(=S)CCC#N, C6H7NO2S

Rotational constants (GHz): 1.421, 0.996, 0.705

17
CC(=O)OC(=S)CCC#N C6H7NO2S
C -0.7467 -0.3615 1.3294
H 0.6220 1.5827 -2.5010
H -1.2995 0.6323 -1.1405
C -0.0279 -0.1983 2.6256
H 1.5470 0.1248 -2.1681
O 0.0172 -1.1180 0.4601
H -0.9130 -0.2620 -2.6178
C 0.7654 0.7782 -1.7810
C -0.3802 -1.2684 -0.8495
H 0.8317 0.4497 2.4605
N 1.5774 1.8597 0.4610
H 0.3316 -1.1629 2.9748
C 1.2310 1.3791 -0.5315
C -0.5558 0.0055 -1.6284
H -0.6983 0.2495 3.3500
S -0.4737 -2.7471 -1.4816
O -1.8283 0.0567 1.0380

## CO[C@H]1[C@H](OC)[C@H](S(C)(=O)=O)[C@H]2N[C@@H]3NCC[C@@H]3[C@@H]21, C12H22N2O4S

Rotational constants (GHz): 0.453, 0.306, 0.219

41
CO[C@H]1[C@H](OC)[C@H](S(C)(=O)=O)[C@H]2N[C@@H]3NCC[C@@H]3[C@@H]21 C12H22N2O4S
H 0.2422 4.2371 -1.0268
H 2.3416 -0.0254 1.2124
C 1.8191 0.3207 0.3159
O 3.9548 1.6819 -0.3286
H -0.2861 -3.6739 0.4743
H 1.6025 -2.4739 -0.8109
H -0.7209 -3.7621 -1.7825
C 0.9339 1.5420 0.6663
H 0.2676 -0.8284 1.9396
N 1.0415 -2.1367 -0.0387
O 3.8108 -0.7286 -0.9151
C -2.2953 -1.3108 -0.3906
H -2.8678 1.2914 1.9420
C -0.3090 -2.7163 -0.0510
H -2.3614 1.5306 3.6302
C 0.2856 3.6524 -0.1128
H 1.8647 0.1506 -2.7038
H -1.6979 -2.0946 1.5401
C 0.7939 -0.7145 -0.0923
C -0.4592 0.9521 1.0515
C -2.1192 1.0307 2.6974
H -1.1817 1.2702 0.2882
N -0.8866 -2.8442 -1.3936
H -2.7345 -2.3409 -2.2751
C -0.2377 -0.5548 1.0079
O -0.8356 1.4690 2.3083
H 3.4020 0.9855 -3.0364
H -0.7202 3.5520 0.3022
C -1.2322 -1.6606 0.6573
H 0.3433 -0.4015 -1.0475
H -2.1416 -0.0510 2.8537
C 2.5295 0.9500 -2.3873
H 0.9186 4.1610 0.6179
H 2.0205 1.9043 -2.3441
H -3.2644 -1.0927 0.0542
O 0.8349 2.3942 -0.4533
H 1.3428 2.0937 1.5167
H -1.9859 -0.4451 -0.9780
H -2.8913 -3.3407 -0.8201
C -2.3116 -2.5359 -1.2910
S 3.1903 0.5631 -0.7965

## CO[C@H]1[C@H](OC)[C@H](S(C)(=O)=O)[C@@H]2N[C@@H]3NCC[C@@H]3[C@H]21, C12H22N2O4S

Rotational constants (GHz): 0.457, 0.308, 0.227

41
CO[C@H]1[C@H](OC)[C@H](S(C)(=O)=O)[C@@H]2N[C@@H]3NCC[C@@H]3[C@H]21 C12H22N2O4S
C 1.8914 3.5891 0.5836
C 0.7474 2.3812 -1.0196
H -0.4082 -4.1711 0.3411
C -1.2650 -0.2193 0.9312
H -3.4306 -0.0428 2.4236
H 0.2417 3.1439 -1.6189
O 0.0397 -2.2318 0.9215
C -0.2743 -3.5782 1.2451
H 3.0379 -2.2955 -1.6270
N 2.0788 2.8715 -0.6790
C -0.0273 2.1486 0.3370
H 1.4185 1.9717 1.9416
H -1.1780 -0.3567 2.0127
H -1.1735 -3.6255 1.8647
N 0.7972 1.0829 -1.7110
H 0.7653 0.1848 0.6160
H 1.4718 4.5724 0.3624
O 0.9195 -1.5663 -3.3123
C 2.2663 -1.7304 -1.1079
C -0.1856 0.6403 0.3156
H -3.6492 -1.3384 1.2277
O -2.5324 0.3015 0.5902
H 2.4404 -0.6610 -1.1916
O 0.4706 -3.4852 -1.8093
H -1.2928 0.8139 -1.4932
H 0.3469 3.3568 2.1361
C -0.5420 -1.1573 -1.2396
H 2.6548 2.0527 -0.5147
H 0.5667 -3.9668 1.8124
H 2.1585 -2.0570 -0.0797
H -1.3364 -1.4018 -1.9474
H 2.8464 3.7402 1.0818
H -4.5012 0.2030 1.0256
C -0.9832 -1.5674 0.2081
H -1.0034 2.6318 0.3050
C 0.8881 2.7599 1.4034
H -1.8764 -2.1924 0.1663
H 0.7547 1.1819 -2.7163
C -0.3481 0.3656 -1.1637
C -3.5762 -0.2557 1.3612
S 0.7815 -2.0931 -1.9828

## CO[C@H]1[C@H](OC)[C@@H](S(C)(=O)=O)[C@@H]2N[C@H]3NCC[C@H]3[C@@H]21, C12H22N2O4S

Rotational constants (GHz): 0.465, 0.303, 0.207

41
CO[C@H]1[C@H](OC)[C@@H](S(C)(=O)=O)[C@@H]2N[C@H]3NCC[C@H]3[C@@H]21 C12H22N2O4S
H 0.4654 1.5766 -0.1682
H -2.0201 -1.6992 4.5349
H 2.6787 1.1501 -1.7600
C 0.1889 0.6092 -0.5936
C 1.2112 -0.4166 -0.0946
H 3.2456 -1.6266 1.6811
C 0.7057 -0.7663 1.3030
C -1.1551 0.1270 -0.0081
O -1.2813 0.6593 3.1584
H 0.6614 0.0686 -2.6546
C -1.4992 0.2454 -2.3266
H -2.8030 -0.6010 -0.9975
H 1.1814 -1.3189 -0.7218
C -0.7994 -0.8804 1.1020
C -0.0333 0.7096 -2.1146
C -0.0299 2.1485 -2.6273
H 4.1845 0.5298 -1.0574
H -0.3676 -1.9051 3.8653
H -1.4670 2.8761 -1.1816
H 0.0788 2.1645 -3.7136
H 2.4973 -1.0358 3.1765
H 0.9325 0.0803 1.9644
H -2.6507 1.5103 -3.4434
C 3.1395 0.3023 -1.2476
C -1.4295 -1.8914 3.6421
H -1.7730 3.4901 -2.8011
H 3.0742 -0.5782 -1.8944
N -1.8031 -0.5271 -1.1379
H -1.7364 0.9642 0.3894
O -3.1511 -0.6317 2.1577
N -2.3058 1.4675 -2.4951
H 2.7013 -2.7847 2.9199
H -1.7403 -2.8183 3.1687
H -1.0568 -1.8876 0.7728
O 1.1987 -1.9637 1.8517
C -1.4321 2.6208 -2.2431
C 2.4878 -1.8375 2.4330
S -1.7721 -0.5479 2.5519
O 2.5354 0.0571 0.0041
H -1.6289 -0.3913 -3.2013
H 0.7674 2.7523 -2.1935

## C#C[C@H]1CC[C@H]1C=O, C7H8O

Rotational constants (GHz): 2.924, 1.897, 1.371

16
C#C[C@H]1CC[C@H]1C=O C7H8O
O -0.2382 2.4885 -0.0347
C 0.6057 1.6405 -0.1983
H -1.6237 -0.0821 0.8069
C 0.2773 -0.8632 0.0672
H -1.8407 -1.6316 -0.0374
C 0.9353 -0.7681 1.3594
H -1.1726 -0.5332 -2.1930
C 0.3754 0.3452 -0.9263
C 1.4629 -0.6536 2.4380
C -1.2640 -0.7116 -0.0037
H 0.5932 -1.7711 -0.4448
H 1.6234 1.7767 0.2047
H 1.1412 0.2427 -1.6963
C -1.0929 0.0950 -1.3086
H -1.7058 0.9838 -1.4228
H 1.9237 -0.5578 3.3895